Calculated proton affinities (isolated molecules, 298.15 K, ±2 kJ/mol):

**CC(=O)C(F)CC(C)C**

ion formed	atom	proton affinity (kJ/mol)
CC(=[OH+])C(F)CC(C)C	O	823.1

**O=C(O)C(NF)B(O)O**

ion formed	atom	proton affinity (kJ/mol)
O=C(O)C([NH2+]F)B(O)O	N	851.8
OB(O)C(NF)C(O)=[OH+]	O	825.2

**OC1CCCC(Br)C1**

ion formed	atom	proton affinity (kJ/mol)
[OH2+]C1CCCC(Br)C1	O	830.1

**FC(F)C(Cl)CS**

ion formed	atom	proton affinity (kJ/mol)
FC(F)C(Cl)C[SH2+]	S	771.6